## Calculated conformers (isolated molecules, atoms numbered as in the SMILES, hydrogens last, ±0.4 kJ/mol)

### CO[C@H]1CC[C@@H](C(C)(C)C)[C@H]1/N=N/[C@@]1(B(O)O)CS1

{"conformer": "1", "shape": "C1-O2-C3-C4 172°; C5-C6-C7-C8 61°; C6-C11-N12-N13 -136°; N12-N13-C14-B15 -2°; N13-C14-B15-O16 -170°; hydrogen bond O17-H···N12 1.89 Å", "delta_e_kj_per_mol": 0.00}
{"conformer": "2", "shape": "C1-O2-C3-C4 69°; C5-C6-C7-C8 174°; C6-C11-N12-N13 -126°; N12-N13-C14-B15 4°; N13-C14-B15-O16 10°; hydrogen bond O16-H···N12 1.90 Å", "delta_e_kj_per_mol": 3.13}
{"conformer": "3", "shape": "C1-O2-C3-C4 79°; C5-C6-C7-C8 -172°; C6-C11-N12-N13 -127°; N12-N13-C14-B15 32°; N13-C14-B15-O16 164°; hydrogen bond O17-H···N12 1.96 Å", "delta_e_kj_per_mol": 7.08}
{"conformer": "4", "shape": "C1-O2-C3-C4 173°; C5-C6-C7-C8 173°; C6-C11-N12-N13 -134°; N12-N13-C14-B15 -115°; N13-C14-B15-O16 -155°", "delta_e_kj_per_mol": 11.65}
{"conformer": "5", "shape": "C1-O2-C3-C4 178°; C5-C6-C7-C8 59°; C6-C11-N12-N13 76°; N12-N13-C14-B15 136°; N13-C14-B15-O16 -163°", "delta_e_kj_per_mol": 21.74}

### CN(O)c1ccc(C(F)F)o1

{"conformer": "1", "shape": "C1-N2-O3-H15 127°; C1-N2-C4-C5 -5°; C6-C7-C8-F9 -112°", "delta_e_kj_per_mol": 0.00}
{"conformer": "2", "shape": "C1-N2-O3-H15 -131°; C1-N2-C4-C5 6°; C6-C7-C8-F9 -119°", "delta_e_kj_per_mol": 0.95}
{"conformer": "3", "shape": "C1-N2-O3-H15 -122°; C1-N2-C4-C5 -130°; C6-C7-C8-F9 6°", "delta_e_kj_per_mol": 1.26}
{"conformer": "4", "shape": "C1-N2-O3-H15 -66°; C1-N2-C4-C5 137°; C6-C7-C8-F9 -109°", "delta_e_kj_per_mol": 8.23}

### CN(C)c1ncncc1CO[C@H]1NCCc2ccccc21

{"conformer": "1", "shape": "C1-N2-C4-N5 -151°; C8-C9-C10-O11 -121°; C9-C10-O11-C12 62°; C10-O11-C12-N13 67°", "delta_e_kj_per_mol": 0.00}
{"conformer": "2", "shape": "C1-N2-C4-N5 -151°; C8-C9-C10-O11 -120°; C9-C10-O11-C12 69°; C10-O11-C12-N13 74°", "delta_e_kj_per_mol": 6.53}
{"conformer": "3", "shape": "C1-N2-C4-N5 -1°; C8-C9-C10-O11 -120°; C9-C10-O11-C12 68°; C10-O11-C12-N13 72°", "delta_e_kj_per_mol": 6.61}
{"conformer": "4", "shape": "C1-N2-C4-N5 -127°; C8-C9-C10-O11 -36°; C9-C10-O11-C12 -94°; C10-O11-C12-N13 66°", "delta_e_kj_per_mol": 7.93}
{"conformer": "5", "shape": "C1-N2-C4-N5 -6°; C8-C9-C10-O11 -88°; C9-C10-O11-C12 176°; C10-O11-C12-N13 70°", "delta_e_kj_per_mol": 11.58}

### C#CC[C@H](C)O[C@]1(C(F)F)CS1

{"conformer": "1", "shape": "C2-C3-C4-C5 -64°; C3-C4-O6-C7 -117°; C4-O6-C7-C8 -77°; O6-C7-C8-F9 64°", "delta_e_kj_per_mol": 0.00}
{"conformer": "2", "shape": "C2-C3-C4-C5 -63°; C3-C4-O6-C7 -115°; C4-O6-C7-C8 -82°; O6-C7-C8-F9 -169°", "delta_e_kj_per_mol": 2.22}
{"conformer": "3", "shape": "C2-C3-C4-C5 58°; C3-C4-O6-C7 -115°; C4-O6-C7-C8 -78°; O6-C7-C8-F9 63°", "delta_e_kj_per_mol": 3.03}
{"conformer": "4", "shape": "C2-C3-C4-C5 -64°; C3-C4-O6-C7 -66°; C4-O6-C7-C8 -52°; O6-C7-C8-F9 -45°", "delta_e_kj_per_mol": 4.27}
{"conformer": "5", "shape": "C2-C3-C4-C5 -176°; C3-C4-O6-C7 -136°; C4-O6-C7-C8 -74°; O6-C7-C8-F9 70°", "delta_e_kj_per_mol": 5.61}

### CN(C)C[C@H](F)c1ccc(F)cc1

{"conformer": "1", "shape": "C1-N2-C4-C5 -167°; N2-C4-C5-F6 -78°; C4-C5-C7-C8 -86°", "delta_e_kj_per_mol": 0.00}
{"conformer": "2", "shape": "C1-N2-C4-C5 -154°; N2-C4-C5-F6 -166°; C4-C5-C7-C8 -82°", "delta_e_kj_per_mol": 0.97}
{"conformer": "3", "shape": "C1-N2-C4-C5 -98°; N2-C4-C5-F6 -176°; C4-C5-C7-C8 -98°", "delta_e_kj_per_mol": 1.44}
{"conformer": "4", "shape": "C1-N2-C4-C5 67°; N2-C4-C5-F6 -68°; C4-C5-C7-C8 -82°", "delta_e_kj_per_mol": 3.56}
{"conformer": "5", "shape": "C1-N2-C4-C5 -66°; N2-C4-C5-F6 81°; C4-C5-C7-C8 -53°", "delta_e_kj_per_mol": 4.73}

### O=C[C@]1(C(F)F)CO[C@@H]1F

{"conformer": "1", "shape": "O1-C2-C3-C4 -14°; C2-C3-C4-F5 171°", "delta_e_kj_per_mol": 0.00}
{"conformer": "2", "shape": "O1-C2-C3-C4 -81°; C2-C3-C4-F5 -58°", "delta_e_kj_per_mol": 16.30}